Enthalpies of isomers (calculated, isolated molecules, 298.15 K)

**C8H15NO (±1.9 kJ/mol)**

isomer: enthalpy above the lowest of these (kJ/mol)
- CC(=O)[C@@H]1CCCC[C@H]1N: 0.0
- C=C(C)CNC(=O)CCC: 27.9

**C6H8FNOS (±1.9 kJ/mol)**

- N[C@@](O)(F)Cc1cccs1: 0.0
- N#CCCC(=O)SCCF: 59.9
- C=C[C@@H](F)S/C=C\C(N)=O: 111.2
- C=C[C@@H](S/C=C\F)C(N)=O: 131.8
- C#C[C@@H]1C[C@](F)(NO)[C@@H]1S: 406.4

**C5H9NO4 (±0.8 kJ/mol)**

- CO/C(CCC(=O)O)=N/O: 0.0
- CO/C(CCC(=O)O)=N\O: 18.6

**C14H26N4O2S (±1.3 kJ/mol)**

- CC(C)(C)N(C(=O)N1CC[C@@H](/C=N/O)C1)[C@@H]1CNCSC1: 0.0
- CC(C)(C)N(C(=O)N1CC[C@@H](/C=N\O)C1)[C@H]1CNCSC1: 2.8
- CC(C)(C)N(C(=O)N1CC[C@@H](/C=N/O)C1)[C@H]1CNCSC1: 10.2
- CC(C)(C)N(C(=O)N1CC[C@@H](/C=N\O)C1)[C@@H]1CNCSC1: 11.0

**C8H16OS (±0.8 kJ/mol)**

- CS/C=C\[C@@H](O)C(C)(C)C: 0.0
- CS/C=C/[C@@H](O)C(C)(C)C: 3.3

**C6H8ClN (±0.8 kJ/mol)**

- C#CCC/N=C/CCl: 0.0
- C#CCC/N=C\CCl: 15.8

**C8H10ClNO (±2 kJ/mol)**

- Nc1ccc([C@@H](Cl)CO)cc1: 0.0
- CC(C)c1nccc(Cl)c1O: 2.0
- CC(=O)N[C@H]1C=C[C@@H](Cl)C=C1: 45.7
- CN(CO)c1cccc(Cl)c1: 52.6
- NCCOc1cccc(Cl)c1: 54.2
- C/N=C(/CCCl)c1ccco1: 122.5

**C10H11NO (±2 kJ/mol)**

- Nc1ccc(C(=O)C2CC2)cc1: 0.0
- Nc1ccc([C@@H]2C=C(O)C2)cc1: 65.2
- OCC1=C[C@@H](c2ccncc2)C1: 117.8
- CO[C@@H]1C=C(c2ccncc2)C1: 139.8